Computed positions (Å), relaxed molecules. Atoms in the order of the SMILES, hydrogens last

23
C10H10O3
C -4.167 0.901 -2.672
O -2.782 1.255 -2.645
C -2.110 0.776 -1.574
O -2.630 0.107 -0.716
C -0.704 1.191 -1.642
C 0.231 0.879 -0.737
O -0.020 0.187 0.389
C 1.063 -0.337 1.062
C 2.161 -0.867 0.398
C 3.204 -1.409 1.144
C 3.141 -1.433 2.530
C 2.024 -0.913 3.179
C 0.980 -0.362 2.448
H -4.280 -0.178 -2.718
H -4.670 1.270 -1.782
H -4.569 1.369 -3.562
H -0.404 1.795 -2.482
H 1.254 1.215 -0.860
H 2.194 -0.882 -0.682
H 4.061 -1.825 0.632
H 3.952 -1.858 3.104
H 1.965 -0.933 4.257
H 0.104 0.048 2.928

SMILES: COC(=O)/C=C\Oc1ccccc1

---

27
C7H16NOPS
C -0.488 3.011 -1.448
O -0.595 1.854 -0.624
C 0.505 1.397 0.023
C 1.867 1.866 -0.392
S 2.376 1.201 -2.001
C 2.249 -0.562 -1.657
N 0.417 0.520 0.938
C -0.899 0.006 1.272
P -1.209 -1.540 0.297
C -2.758 -2.069 1.132
C -0.018 -2.644 1.155
H -1.484 3.177 -1.843
H 0.206 2.846 -2.270
H -0.186 3.880 -0.864
H 1.920 2.949 -0.497
H 2.567 1.550 0.375
H 2.609 -1.071 -2.547
H 2.873 -0.832 -0.808
H 1.218 -0.852 -1.467
H -1.706 0.710 1.059
H -0.910 -0.242 2.336
H -3.575 -1.406 0.849
H -3.017 -3.076 0.808
H -2.655 -2.064 2.219
H 0.995 -2.316 0.928
H -0.140 -3.665 0.795
H -0.160 -2.626 2.237

SMILES: CO/C(CSC)=N\CP(C)C